Calculated positions (Å), displacements from the relaxed shape (Å), forces (kJ/mol/Å, ±0.9) and work on the way back, half of force times distance (kJ/mol), distorted molecules. Atoms in the order of the SMILES, hydrogens last

## CS(=O)(=O)C[C@H](CC=O)S(C)(=O)=O

C1: at (2.351, -1.170, 1.336); moved by (-0.089, -0.055, -0.217); force (56.3, -281.9, 810.5); work (82.7)
S2: at (2.718, -0.308, 0.005); moved by (0.163, -0.090, -0.032); force (-561.0, 619.0, -63.8); work (72.6)
O3: at (3.859, 0.499, -0.038); moved by (0.109, -0.069, -0.110); force (223.4, 11.5, 97.3); work (-6.4)
O4: at (2.300, -1.023, -1.093); moved by (-0.031, 0.119, -0.051); force (9.0, -372.4, -387.9); work (12.4)
C5: at (1.118, 0.949, 0.104); moved by (-0.064, 0.037, 0.001); force (490.5, 20.2, -242.8); work (15.4)
C6: at (-0.064, 0.122, -0.278); moved by (0.101, -0.105, -0.156); force (17.8, 403.6, 1115.6); work (107.3)
C7: at (-0.327, -0.060, -1.534); moved by (0.128, -0.008, 0.057); force (-946.1, -153.2, -821.8); work (83.4)
C8: at (-1.360, -1.387, -1.848); moved by (-0.099, -0.089, -0.024); force (58.9, -33.2, 363.7); work (5.8)
O9: at (-1.794, -2.000, -0.766); moved by (-0.108, 0.008, 0.178); force (153.9, 225.9, -621.3); work (62.7)
S10: at (-1.385, 1.183, 0.633); moved by (0.001, -0.130, 0.001); force (-362.8, 437.5, -1442.6); work (29.3)
C11: at (-3.003, 0.592, 0.361); moved by (-0.082, 0.137, -0.143); force (40.6, -393.9, 814.5); work (86.9)
O12: at (-1.101, 1.195, 1.910); moved by (-0.055, -0.211, -0.114); force (290.1, 5.8, 1148.2); work (74.0)
O13: at (-1.508, 2.486, -0.190); moved by (-0.047, -0.015, -0.022); force (99.9, -315.4, 238.2); work (2.6)
H14: at (2.489, -0.667, 2.415); moved by (-0.042, -0.246, 0.031); force (-16.3, 16.4, -253.8); work (5.6)
H15: at (3.194, -1.828, 1.487); moved by (-0.085, -0.022, -0.054); force (51.5, -79.7, -30.0); work (0.5)
H16: at (1.473, -1.842, 1.677); moved by (-0.031, -0.176, 0.086); force (72.0, 123.3, -210.6); work (21.0)
H17: at (1.478, 1.660, -0.719); moved by (0.089, 0.006, -0.051); force (-78.2, -62.5, 122.1); work (6.8)
H18: at (1.365, 1.341, 1.077); moved by (0.132, -0.062, 0.002); force (-113.1, 33.5, 34.2); work (8.5)
H19: at (-0.052, -0.525, 0.581); moved by (0.180, 0.175, 0.131); force (-35.1, -209.6, -71.4); work (26.2)
H20: at (-0.993, 0.835, -2.148); moved by (-0.036, 0.037, -0.084); force (179.9, -182.9, 198.2); work (14.9)
H21: at (0.423, -0.224, -2.121); moved by (-0.061, -0.031, 0.009); force (444.4, -88.4, -335.0); work (13.7)
H22: at (-1.469, -1.583, -3.111); moved by (-0.026, -0.035, -0.229); force (-26.1, -4.6, 354.6); work (40.2)
H23: at (-2.957, -0.730, 0.767); moved by (-0.127, -0.207, -0.199); force (-42.7, 397.6, -79.8); work (30.5)
H24: at (-3.775, 1.203, 0.935); moved by (-0.145, 0.123, -0.109); force (128.0, -82.7, -75.7); work (10.2)
H25: at (-3.161, 0.474, -0.566); moved by (0.049, 0.101, -0.027); force (-135.1, -34.0, -660.5); work (-3.9)

Sum of the work: 802.9 kJ/mol. Energy above the relaxed shape: 834.4 kJ/mol

## C[S@](=O)N(O)C(=O)O

C1: at (-1.677, 0.307, -1.154); moved by (0.000, 0.000, 0.000); force (-2.5, 44.0, -135.7); work (0.0)
S2: at (-0.680, -0.818, -0.320); moved by (0.122, -0.035, -0.266); force (-240.5, 71.8, 739.5); work (114.3)
O3: at (-1.413, -0.610, 1.280); moved by (0.000, 0.000, 0.000); force (188.7, -124.9, -413.3); work (0.0)
N4: at (0.625, 0.243, 0.016); moved by (0.000, 0.000, 0.000); force (-25.9, -18.6, -109.4); work (0.0)
O5: at (1.236, 0.170, -1.252); moved by (0.000, 0.000, 0.000); force (100.0, 49.1, -55.7); work (0.0)
C6: at (1.561, -0.096, 1.034); moved by (0.000, 0.000, 0.000); force (-12.0, -42.1, 103.0); work (0.0)
O7: at (2.730, -0.198, 0.765); moved by (0.000, 0.000, 0.000); force (-9.6, 10.5, -23.4); work (0.0)
O8: at (1.059, -0.213, 2.246); moved by (0.000, 0.000, 0.000); force (48.6, 13.5, -34.3); work (0.0)
H9: at (-2.652, -0.148, -1.319); moved by (0.000, 0.000, 0.000); force (11.7, -11.9, 3.0); work (0.0)
H10: at (-1.767, 1.270, -0.659); moved by (0.000, 0.000, 0.000); force (20.1, -24.9, 25.3); work (0.0)
H11: at (-1.122, 0.380, -2.085); moved by (0.000, 0.000, 0.000); force (-39.9, 48.7, -52.8); work (0.0)
H12: at (2.145, -0.111, -1.024); moved by (0.000, 0.000, 0.000); force (12.3, 1.3, -9.9); work (0.0)
H13: at (0.079, -0.213, 2.205); moved by (0.000, 0.000, 0.000); force (-51.2, -16.6, -36.6); work (0.0)

Sum of the work: 114.3 kJ/mol. Energy above the relaxed shape: 148.2 kJ/mol

## O=C(/C=C/CCl)OCF

O1: at (0.480, -0.686, -1.523); moved by (0.007, 0.055, 0.084); force (513.8, -86.8, -849.9); work (36.3)
C2: at (-0.016, -0.642, -0.533); moved by (0.143, 0.011, 0.056); force (-778.5, -361.4, 392.0); work (46.7)
C3: at (0.040, 0.242, 0.453); moved by (-0.011, -0.089, -0.037); force (444.7, 846.5, 546.2); work (50.2)
C4: at (1.084, 1.343, 0.320); moved by (0.069, 0.102, -0.043); force (-854.5, -654.5, 400.9); work (71.5)
C5: at (1.253, 2.303, 1.323); moved by (-0.107, -0.008, -0.015); force (177.6, 255.9, 45.6); work (10.9)
Cl6: at (0.406, 2.455, 2.806); moved by (0.049, 0.142, 0.002); force (-150.9, -59.3, 96.0); work (7.8)
O7: at (-1.223, -1.473, -0.257); moved by (-0.034, 0.015, 0.011); force (215.5, 38.2, 25.0); work (3.2)
C8: at (-1.502, -2.395, -1.277); moved by (0.019, 0.043, -0.038); force (-841.5, 174.1, 986.0); work (23.0)
F9: at (-2.322, -1.847, -2.050); moved by (0.044, 0.026, 0.101); force (-307.2, 224.9, -446.6); work (26.4)
H10: at (-0.547, 0.277, 1.402); moved by (0.049, -0.009, 0.051); force (37.1, -42.7, -128.7); work (2.2)
H11: at (1.632, 1.239, -0.466); moved by (0.011, 0.014, 0.072); force (347.6, 7.6, -452.4); work (14.3)
H12: at (1.181, 3.274, 0.866); moved by (-0.066, -0.015, -0.009); force (8.7, 60.9, -25.3); work (0.6)
H13: at (2.252, 2.240, 1.689); moved by (-0.142, 0.032, 0.029); force (113.1, 3.0, -13.9); work (8.2)
H14: at (-2.070, -3.198, -0.733); moved by (-0.018, 0.032, -0.011); force (57.6, 29.6, -29.7); work (-0.1)
H15: at (-0.773, -2.758, -1.622); moved by (-0.139, 0.023, 0.142); force (1017.1, -436.2, -545.3); work (114.4)

Sum of the work: 415.6 kJ/mol. Energy above the relaxed shape: 398.0 kJ/mol